# Isomers of C16H17F4NO3 (computed, isolated molecules, 298.15 K, ±0.015 eV)

{"isomer": "NC(=O)[C@]1(CC(=O)c2cccc(CO)c2)CC[C@](F)(C(F)(F)F)C1", "delta_h_relative_to_the_lowest_isomer_listed_ev": 0.010}
{"isomer": "NC(=O)[C@]1(CC(=O)c2cccc(CO)c2)CC[C@@](F)(C(F)(F)F)C1", "delta_h_relative_to_the_lowest_isomer_listed_ev": 0.000}